# Calculated vibrations (gas phase, harmonic)

## O=C(CF)CC(=O)c1ccc(Cl)cc1, C10H8ClFO2

Harmonic vibrations (cm^-1): 23, 40, 76, 87, 97, 110, 168, 243, 252, 278, 321, 413, 418, 456, 471, 509, 523, 544, 591, 637, 721, 725, 801, 819, 835, 853, 945, 978, 1000, 1003, 1031, 1040, 1087, 1121, 1124, 1163, 1196, 1232, 1264, 1290, 1316, 1329, 1356, 1390, 1431, 1447, 1476, 1529, 1616, 1641, 1738, 1791, 3061, 3080, 3120, 3144, 3200, 3207, 3218, 3220
Zero-point energy: 99.8 kcal/mol
Entropy at 298.15 K (vibrations below 60 cm^-1 counted as 60): 481.6 J/(mol K)
Rotational constants (GHz): 1.866, 0.230, 0.226

## CC(C)[C@@H]1C=C[C@H](P(C)C)C=C1, C11H19P

Harmonic vibrations (cm^-1): 49, 64, 80, 119, 158, 196, 204, 207, 231, 236, 247, 259, 275, 320, 334, 377, 424, 495, 534, 561, 586, 680, 700, 730, 742, 773, 829, 847, 883, 897, 909, 923, 933, 962, 970, 975, 996, 999, 1006, 1034, 1088, 1122, 1159, 1175, 1191, 1212, 1230, 1289, 1313, 1322, 1326, 1336, 1373, 1387, 1406, 1417, 1422, 1446, 1462, 1466, 1476, 1482, 1494, 1498, 1512, 1517, 1674, 1722, 2965, 2982, 3012, 3028, 3030, 3030, 3032, 3102, 3106, 3109, 3116, 3117, 3119, 3122, 3131, 3139, 3151, 3168, 3172
Zero-point energy: 171.4 kcal/mol
Entropy at 298.15 K (vibrations below 60 cm^-1 counted as 60): 488.0 J/(mol K)
Rotational constants (GHz): 1.630, 0.471, 0.449

## CC(C)[C@@H]1C=C[C@@H](P(C)C)C=C1, C11H19P

Harmonic vibrations (cm^-1): 27, 56, 75, 116, 127, 174, 188, 224, 228, 244, 246, 263, 301, 316, 337, 413, 431, 458, 523, 584, 593, 674, 692, 728, 747, 778, 830, 846, 884, 895, 909, 918, 934, 960, 968, 976, 990, 998, 1006, 1032, 1088, 1122, 1159, 1171, 1189, 1210, 1225, 1284, 1311, 1318, 1325, 1346, 1372, 1384, 1407, 1414, 1423, 1444, 1463, 1468, 1479, 1482, 1492, 1499, 1512, 1516, 1673, 1721, 2964, 3011, 3013, 3027, 3029, 3030, 3033, 3104, 3106, 3109, 3114, 3115, 3117, 3121, 3127, 3141, 3154, 3172, 3176
Zero-point energy: 171.3 kcal/mol
Entropy at 298.15 K (vibrations below 60 cm^-1 counted as 60): 491.0 J/(mol K)
Rotational constants (GHz): 1.902, 0.426, 0.412

## NS(=O)(=O)c1nscc1CS[C@H]1C[C@H](Br)[C@H](C(F)F)O1, C9H11BrF2N2O3S3

Harmonic vibrations (cm^-1): 22, 32, 38, 46, 61, 76, 96, 114, 121, 131, 144, 163, 186, 234, 244, 264, 277, 313, 330, 338, 387, 408, 423, 453, 462, 501, 502, 532, 568, 580, 588, 594, 616, 680, 695, 748, 768, 792, 813, 823, 852, 882, 892, 906, 920, 959, 981, 1009, 1064, 1084, 1102, 1116, 1117, 1139, 1169, 1183, 1198, 1203, 1214, 1229, 1261, 1283, 1304, 1324, 1330, 1345, 1354, 1380, 1384, 1403, 1408, 1463, 1468, 1490, 1550, 1603, 3025, 3061, 3066, 3085, 3122, 3139, 3153, 3166, 3243, 3532, 3641
Zero-point energy: 134.3 kcal/mol
Entropy at 298.15 K (vibrations below 60 cm^-1 counted as 60): 621.2 J/(mol K)
Rotational constants (GHz): 0.317, 0.153, 0.150

## CC(C)(C)[C@H]1CC[C@@H]([N+](=O)[O-])N1, C8H16N2O2

Harmonic vibrations (cm^-1): 30, 50, 79, 153, 201, 217, 257, 263, 282, 301, 312, 329, 345, 380, 422, 434, 481, 541, 602, 656, 728, 782, 838, 862, 883, 906, 952, 953, 958, 961, 987, 1014, 1041, 1042, 1080, 1097, 1178, 1197, 1231, 1246, 1264, 1297, 1306, 1325, 1329, 1349, 1394, 1397, 1398, 1399, 1407, 1431, 1468, 1487, 1490, 1494, 1497, 1503, 1511, 1517, 1528, 1617, 2951, 3021, 3025, 3038, 3065, 3082, 3095, 3100, 3105, 3107, 3111, 3126, 3128, 3134, 3141, 3626
Zero-point energy: 153.7 kcal/mol
Entropy at 298.15 K (vibrations below 60 cm^-1 counted as 60): 456.5 J/(mol K)
Rotational constants (GHz): 1.837, 0.589, 0.552

## COC/C=C/[C@H]1C[C@H]1C(=O)OC, C9H14O3

Harmonic vibrations (cm^-1): 20, 41, 68, 94, 115, 135, 156, 176, 199, 232, 251, 318, 355, 389, 404, 441, 470, 560, 676, 773, 832, 835, 853, 884, 936, 950, 978, 1007, 1013, 1048, 1082, 1091, 1120, 1132, 1152, 1185, 1186, 1192, 1214, 1218, 1236, 1242, 1282, 1316, 1332, 1387, 1422, 1432, 1476, 1481, 1494, 1495, 1496, 1499, 1508, 1519, 1719, 1782, 2995, 2999, 3061, 3066, 3091, 3140, 3145, 3148, 3149, 3164, 3173, 3181, 3210, 3248
Zero-point energy: 138.2 kcal/mol
Entropy at 298.15 K (vibrations below 60 cm^-1 counted as 60): 483.0 J/(mol K)
Rotational constants (GHz): 1.249, 0.512, 0.399